Tautomers (computed, isolated molecules, 298.15 K, ±0.4 kcal/mol)

tautomer A     tautomer B     ΔH (A to B) (kcal/mol)  ΔG (A to B) (kcal/mol)
C#CC=NOC(C)=O  C#CC=NOC(=C)O  21.9                    22.1